Conformers, computed (gas phase, atoms numbered as in the SMILES, hydrogens last, from a machine-learned potential, ±0.4 kJ/mol):

**NS(=O)(=O)CCO[C@H]1[C@H]2SC[C@@H](NCC(=O)O)[C@@H]12**

conformer: shape | energy above the lowest (kJ/mol)
1: H19-N1-S2-O3 14°; N1-S2-C5-C6 44°; S2-C5-C6-O7 52°; C5-C6-O7-C8 69°; C6-O7-C8-C9 84°; hydrogen bond N1-H···O16 1.85 Å; hydrogen bond O17-H···O4 1.83 Å | 0.0
2: H19-N1-S2-O3 152°; N1-S2-C5-C6 50°; S2-C5-C6-O7 65°; C5-C6-O7-C8 -179°; C6-O7-C8-C9 82°; hydrogen bond N13-H···O4 2.07 Å; hydrogen bond O17-H···N13 1.94 Å | 12.1
3: H19-N1-S2-O3 32°; N1-S2-C5-C6 156°; S2-C5-C6-O7 -80°; C5-C6-O7-C8 158°; C6-O7-C8-C9 101°; hydrogen bond N1-H···O16 2.04 Å; hydrogen bond O17-H···N13 1.92 Å | 12.1
4: H19-N1-S2-O3 20°; N1-S2-C5-C6 74°; S2-C5-C6-O7 -65°; C5-C6-O7-C8 -177°; C6-O7-C8-C9 83°; hydrogen bond N13-H···O7 2.27 Å; hydrogen bond O17-H···N13 1.94 Å | 18.4
5: H19-N1-S2-O3 9°; N1-S2-C5-C6 38°; S2-C5-C6-O7 45°; C5-C6-O7-C8 64°; C6-O7-C8-C9 82°; hydrogen bond O17-H···O7 2.24 Å; hydrogen bond O17-H···N13 1.92 Å | 19.8

**COC(=O)c1cnc(Cl)cn1**

1: C1-O2-C3-O4 0°; O2-C3-C5-C6 -180° | 0.0
2: C1-O2-C3-O4 0°; O2-C3-C5-C6 0° | 4.0

16
COC(=O)c1cnc(Cl)cn1 conformer 1, 0.0 kJ/mol
C 2.2513 2.0889 -1.0574
O 1.1103 1.2263 -0.9611
C 0.9781 0.6313 0.2190
O 1.7282 0.7821 1.1528
C -0.2141 -0.2685 0.2860
C -0.4648 -0.9468 1.4729
N -1.5068 -1.7739 1.6033
C -2.2732 -1.8981 0.5400
Cl -3.6307 -2.9525 0.6458
C -2.0371 -1.2187 -0.6594
N -1.0027 -0.4021 -0.7852
H 2.1840 2.8844 -0.3204
H 3.1639 1.5232 -0.8914
H 2.2231 2.4902 -2.0630
H 0.1847 -0.8190 2.3260
H -2.6941 -1.3467 -1.5079

16
COC(=O)c1cnc(Cl)cn1 conformer 2, 4.0 kJ/mol
C -3.1049 0.2622 0.8527
O -1.8457 0.3143 0.1700
C -0.8304 -0.2393 0.8522
O -0.9385 -0.7423 1.9353
C 0.4495 -0.1416 0.0800
C 0.5142 0.4646 -1.1689
N 1.6620 0.5515 -1.8517
C 2.7165 0.0284 -1.2654
Cl 4.2236 0.1126 -2.0938
C 2.6679 -0.5867 -0.0087
N 1.5321 -0.6698 0.6619
H -3.0387 0.7907 1.7997
H -3.3875 -0.7701 1.0389
H -3.8143 0.7435 0.1904
H -0.3643 0.8876 -1.6310
H 3.5583 -1.0056 0.4382

**CC(=O)N[C@H](CO)Cc1cccs1**

1: C1-C2-N4-C5 176°; C2-N4-C5-C6 53°; N4-C5-C6-O7 -86°; C5-C6-O7-H21 57°; N4-C5-C8-C9 -170°; hydrogen bond O7-H···O3 1.81 Å | 0.0
2: C1-C2-N4-C5 -176°; C2-N4-C5-C6 -163°; N4-C5-C6-O7 -44°; C5-C6-O7-H21 -76°; N4-C5-C8-C9 62° | 0.1
3: C1-C2-N4-C5 -172°; C2-N4-C5-C6 -59°; N4-C5-C6-O7 89°; C5-C6-O7-H21 -54°; N4-C5-C8-C9 -54°; hydrogen bond O7-H···O3 1.83 Å | 2.4
4: C1-C2-N4-C5 -174°; C2-N4-C5-C6 -158°; N4-C5-C6-O7 -60°; C5-C6-O7-H21 -83°; N4-C5-C8-C9 177° | 3.7
5: C1-C2-N4-C5 -172°; C2-N4-C5-C6 -150°; N4-C5-C6-O7 -179°; C5-C6-O7-H21 -70°; N4-C5-C8-C9 61° | 7.3